Vibrations (computed, gas phase, harmonic)

C=C(C)C1C=COC=C1, C8H10O:

Harmonic vibrations (cm^-1): 51, 62, 172, 186, 248, 356, 417, 419, 519, 555, 639, 646, 735, 750, 780, 848, 912, 916, 943, 946, 952, 1001, 1011, 1036, 1051, 1072, 1121, 1236, 1291, 1298, 1320, 1340, 1392, 1411, 1443, 1455, 1483, 1502, 1676, 1699, 1737, 3009, 3034, 3096, 3130, 3139, 3192, 3194, 3228, 3232, 3235
Zero-point energy: 419 kJ/mol
Entropy at 298.15 K (vibrations below 60 cm^-1 counted as 60): 382.3 J/(mol K)
Rotational constants (GHz): 3.322, 1.180, 1.122

C=CCC1C=COC=C1, C8H10O:

Harmonic vibrations (cm^-1): 56, 79, 99, 196, 319, 322, 412, 470, 511, 614, 644, 656, 763, 775, 852, 919, 938, 944, 945, 952, 952, 1015, 1022, 1036, 1079, 1121, 1136, 1239, 1243, 1284, 1300, 1326, 1355, 1363, 1410, 1448, 1457, 1488, 1679, 1694, 1739, 2980, 3022, 3081, 3136, 3146, 3187, 3197, 3232, 3236, 3236
Zero-point energy: 421 kJ/mol
Entropy at 298.15 K (vibrations below 60 cm^-1 counted as 60): 382.6 J/(mol K)
Rotational constants (GHz): 3.841, 1.004, 0.858

CC(=O)OC1C=COC=C1, C7H8O3:

Harmonic vibrations (cm^-1): 48, 64, 81, 112, 193, 301, 318, 413, 482, 532, 607, 633, 646, 678, 772, 798, 907, 937, 938, 955, 962, 983, 1028, 1039, 1054, 1072, 1140, 1237, 1281, 1312, 1362, 1373, 1411, 1428, 1453, 1481, 1488, 1676, 1734, 1788, 3066, 3085, 3142, 3180, 3211, 3220, 3238, 3242
Zero-point energy: 371 kJ/mol
Entropy at 298.15 K (vibrations below 60 cm^-1 counted as 60): 403.9 J/(mol K)
Rotational constants (GHz): 3.327, 0.801, 0.733

CC1C=COC=C1, C6H8O:

Harmonic vibrations (cm^-1): 82, 236, 278, 332, 466, 504, 621, 646, 761, 773, 814, 922, 938, 944, 951, 1005, 1066, 1070, 1109, 1152, 1238, 1299, 1344, 1357, 1404, 1405, 1449, 1499, 1506, 1679, 1740, 2994, 3031, 3108, 3118, 3188, 3189, 3233, 3236
Zero-point energy: 333 kJ/mol
Entropy at 298.15 K (vibrations below 60 cm^-1 counted as 60): 330.4 J/(mol K)
Rotational constants (GHz): 5.008, 2.558, 1.866